Calculated positions (Å), a relaxed molecule. Atoms in the order of the SMILES, hydrogens last

18
C8H10
C -0.38 -1.89 -1.98
C -0.17 -2.74 -0.98
C 0.04 -2.35 0.46
C -0.01 -0.92 0.72
C -0.06 0.27 0.94
C -0.10 1.68 1.22
C 0.97 2.58 0.63
C -0.43 2.65 0.10
H -0.52 -2.25 -2.99
H -0.43 -0.82 -1.81
H -0.13 -3.80 -1.17
H 1.00 -2.75 0.80
H -0.72 -2.85 1.08
H -0.46 1.95 2.20
H 1.33 3.39 1.25
H 1.72 2.10 0.02
H -0.62 2.22 -0.87
H -1.03 3.51 0.36

SMILES: C=CCC#CC1CC1